# Isomers (calculated, isolated molecules, 298.15 K)

## C8H10N2 (±1.9 kJ/mol)

isomer	ΔH relative to the lowest isomer listed (kJ/mol)
CN1CCc2ncccc21	16
CC1Nc2ccccc2N1	0

## C11H23NO4S2 (±3 kJ/mol)

isomer	ΔH relative to the lowest isomer listed (kJ/mol)
CNC[C@H](C)O[C@H]1CC[C@H](S(C)(=O)=O)OC[C@@H]1S	33
C[C@H]1C[C@@H](N(C)CCCO)[C@H](S(=O)(=O)CO)CS1	0

## C4H7N2PS (±1.5 kJ/mol)

isomer	ΔH relative to the lowest isomer listed (kJ/mol)
CP(C)c1csnn1	80
CP(C)c1cnns1	78
CP(C)c1ncsn1	0
CP(C)c1nncs1	63

## C8H16OS (±1.9 kJ/mol)

isomer	ΔH relative to the lowest isomer listed (kJ/mol)
CS[C@H]1CC[C@@H](CCO)C1	0
CC[C@H]1CC[C@@H]([S@](C)=O)C1	29
CO[C@@H]1CC[C@H](SC)CC1	9

## C3H7NOS (±1.2 kJ/mol)

isomer	ΔH relative to the lowest isomer listed (kJ/mol)
N[C@H]1COCS1	93
OC/N=C/CS	117
C[S@](=O)CC=N	162
NC[C@H](S)C=O	77
COC(=S)CN	104
CN(C=O)CS	43
CSC/C=N/O	208
CC(=O)NCS	0

## C13H11NO2S (±3 kJ/mol)

isomer	ΔH relative to the lowest isomer listed (kJ/mol)
N#C[C@](O)(Cc1cccs1)Oc1ccccc1	140
COC(=O)c1ccc2c3c(cnc2c1)SCC3	0
O=C(Cc1ccncc1)C(=O)Cc1cccs1	116
O=C(/C=C/c1ccncc1)OCc1cccs1	119
O=C(COc1ccccc1)/N=C/c1cccs1	150

## C11H11F3O2S (±1.1 kJ/mol)

isomer	ΔH relative to the lowest isomer listed (kJ/mol)
CS(=O)(=O)[C@H]1C[C@@H]1c1ccc(C(F)(F)F)cc1	0
CS(=O)(=O)[C@H]1C[C@H]1c1ccc(C(F)(F)F)cc1	8

## C8H14OS (±1.9 kJ/mol)

isomer	ΔH relative to the lowest isomer listed (kJ/mol)
C=C(CO/C=C/CC)SC	41
C=C[C@H](CC)S/C=C\CO	15
C=C[C@H](COC)S/C=C\C	56
C=C(/C=C/[S@](C)=O)C(C)C	40
C[S@](=O)CC#CC(C)(C)C	85
C=C[C@H](CCO)S/C=C\C	10
C=C[C@H](C1CCC1)[S@@](C)=O	77
C=C[C@H](C)S/C=C\CCO	7
C=C[C@H](CC)S/C=C/OC	39
C=C[C@H](S)OC/C=C/CC	39
C=C[C@H](CC)OC/C=C\S	36
C=C[C@H](O)S/C=C\C(C)C	0